**Conformers (calculated, isolated molecules, atoms numbered as in the SMILES, hydrogens last, from a machine-learned potential, ±0.4 kJ/mol)**

**O=C(O)C#[N+][O-]**

conformer,shape,energy above the lowest (kJ/mol)
1,O1-C2-O3-H7 0°,0.00
2,O1-C2-O3-H7 180°,14.70

**CC(=O)c1cc(S(C)(=O)=O)n[nH]1**

conformer,shape,energy above the lowest (kJ/mol)
1,C1-C2-C4-C5 1°; C5-C6-S7-C8 -128°,0.00
2,C1-C2-C4-C5 -178°; C5-C6-S7-C8 -121°,17.21
3,C1-C2-C4-C5 -180°; C5-C6-S7-C8 -180°,20.22

**C#CC[C@@H]1C=CCC[C@@H]1C#N**

conformer,shape,energy above the lowest (kJ/mol)
1,C2-C3-C4-C5 -176°,0.00
2,C2-C3-C4-C5 -65°,2.19
3,C2-C3-C4-C5 -60°,4.99
4,C2-C3-C4-C5 60°,8.61
5,C2-C3-C4-C5 -154°,15.42

**CSC[C@@H](CF)CC=O**

conformer,shape,energy above the lowest (kJ/mol)
1,C1-S2-C3-C4 -70°; S2-C3-C4-C5 -175°; C3-C4-C5-F6 65°; C3-C4-C7-C8 83°; C4-C7-C8-O9 43°,0.00
2,C1-S2-C3-C4 72°; S2-C3-C4-C5 65°; C3-C4-C5-F6 63°; C3-C4-C7-C8 165°; C4-C7-C8-O9 -5°,3.53
3,C1-S2-C3-C4 -72°; S2-C3-C4-C5 173°; C3-C4-C5-F6 -61°; C3-C4-C7-C8 165°; C4-C7-C8-O9 -4°,4.43
4,C1-S2-C3-C4 -177°; S2-C3-C4-C5 -64°; C3-C4-C5-F6 -171°; C3-C4-C7-C8 67°; C4-C7-C8-O9 3°,5.93
5,C1-S2-C3-C4 -176°; S2-C3-C4-C5 67°; C3-C4-C5-F6 63°; C3-C4-C7-C8 167°; C4-C7-C8-O9 -5°,6.95

**CCCC(=O)CC(C)C**

conformer,shape,energy above the lowest (kJ/mol)
1,C1-C2-C3-C4 70°; C2-C3-C4-O5 13°; C3-C4-C6-C7 -165°; C4-C6-C7-C8 -169°,0.00
2,C1-C2-C3-C4 -179°; C2-C3-C4-O5 -3°; C3-C4-C6-C7 167°; C4-C6-C7-C8 169°,0.72
3,C1-C2-C3-C4 71°; C2-C3-C4-O5 10°; C3-C4-C6-C7 169°; C4-C6-C7-C8 -69°,1.12
4,C1-C2-C3-C4 73°; C2-C3-C4-O5 4°; C3-C4-C6-C7 165°; C4-C6-C7-C8 -70°,1.15
5,C1-C2-C3-C4 70°; C2-C3-C4-O5 17°; C3-C4-C6-C7 84°; C4-C6-C7-C8 -173°,2.30

**CNc1cnc(C(=O)OC)cc1N**

conformer,shape,energy above the lowest (kJ/mol)
1,C1-N2-C3-C4 -10°; N5-C6-C7-O8 179°; C6-C7-O9-C10 179°; C11-C12-N13-H23 -140°,0.00
2,C1-N2-C3-C4 105°; N5-C6-C7-O8 178°; C6-C7-O9-C10 -179°; C11-C12-N13-H23 155°,6.22
3,C1-N2-C3-C4 9°; N5-C6-C7-O8 1°; C6-C7-O9-C10 180°; C11-C12-N13-H23 13°,6.36